Cube of single atoms of Cl, Na and O, Na6Cl6O7, computed

Start (Å):
O (0.04, -0.03, 0.08); Na (2.20, -0.06, -0.02); Cl (4.29, -0.03, -0.03); O (4.48, 1.99, 0.03); Na (4.45, 4.02, -0.10); Cl (2.87, 4.52, -0.03); O (0.73, 4.47, 0.07); Na (-0.08, 3.18, -0.08); Cl (-0.16, 0.03, 3.35); O (3.06, -0.01, 4.43); Na (4.49, 0.74, 4.56); Cl (4.53, 2.90, 4.45); O (4.04, 4.47, 4.50); Na (1.89, 4.53, 4.53); Cl (0.07, 4.32, 4.56); O (0.08, 2.19, 4.44); Na (4.47, -0.07, 2.38); Cl (4.48, 4.51, 2.24); O (0.02, 4.49, 2.27)

Relaxed: Na6Cl6O7
Energy released: 700 kcal/mol, ±2%

Relaxed positions (Å):
O -0.33 1.20 0.94
Na 1.64 1.49 -0.41
Cl 4.12 0.67 -1.64
O 3.84 0.85 -0.00
Na 4.24 2.59 1.30
Cl 1.55 4.45 -0.22
O 2.07 3.38 0.98
Na 0.73 2.34 2.60
Cl -0.30 -0.37 0.94
O 2.84 1.26 2.86
Na 3.29 2.90 4.43
Cl 4.43 5.02 6.69
O 4.25 3.47 6.56
Na 2.40 5.20 2.38
Cl 0.86 4.55 5.44
O 1.08 -0.80 0.36
Na 3.01 -0.54 1.49
Cl 4.85 4.49 3.00
O 1.37 4.01 3.94